**Calculated vibrations of CC(C)C[C@@](C[N+](=O)[O-])(CS(C)(=O)=O)c1ccc2ncnnc2c1, C15H20N4O4S (gas phase, harmonic)**

Frequencies (harmonic, cm-1): 20, 31, 35, 44, 47, 62, 71, 92, 119, 137, 174, 186, 195, 208, 221, 230, 234, 241, 246, 272, 297, 302, 339, 369, 399, 410, 414, 434, 447, 462, 479, 487, 510, 518, 548, 577, 592, 642, 650, 695, 707, 748, 763, 780, 803, 806, 835, 853, 876, 883, 904, 918, 930, 939, 949, 967, 971, 980, 982, 985, 988, 992, 1026, 1052, 1068, 1122, 1146, 1154, 1177, 1177, 1193, 1201, 1205, 1241, 1267, 1270, 1292, 1299, 1318, 1338, 1348, 1354, 1357, 1374, 1383, 1402, 1407, 1411, 1415, 1425, 1427, 1455, 1458, 1464, 1464, 1483, 1491, 1498, 1505, 1510, 1520, 1535, 1551, 1605, 1607, 1662, 3026, 3028, 3030, 3059, 3062, 3072, 3075, 3098, 3106, 3113, 3120, 3122, 3139, 3166, 3174, 3186, 3198, 3204, 3208, 3220
Zero-point energy: 220.3 kcal/mol
Entropy at 298.15 K (vibrations below 60 cm^-1 counted as 60): 664.2 J/(mol K)
Rotational constants (GHz): 0.389, 0.149, 0.129